Deprotonation enthalpies (computed, isolated molecules, 298.15 K, from a machine-learned potential, ±0.018 eV)

C#C[SiH2]C

ion formed: atom | deprotonation enthalpy (eV)
- [C-]#C[SiH2]C: C | 15.989

C#CN=CC=CCC

- [C-]#CN=CC=CCC: C | 16.187